# Geometry and vibrations (calculated, gas phase, Å, at the energy minimum)

## C=C[C@@H]1Cc2cc(F)ccc2C1(C)C, C13H15F

Harmonic vibrations (cm^-1): 63, 74, 90, 181, 208, 227, 240, 254, 282, 302, 320, 351, 371, 388, 428, 466, 485, 522, 573, 595, 623, 664, 723, 750, 768, 804, 834, 881, 939, 941, 955, 956, 964, 966, 1000, 1028, 1029, 1071, 1100, 1127, 1142, 1153, 1161, 1209, 1239, 1262, 1270, 1298, 1306, 1322, 1334, 1338, 1351, 1399, 1417, 1466, 1468, 1487, 1489, 1496, 1509, 1511, 1528, 1643, 1661, 1691, 3022, 3025, 3029, 3032, 3096, 3100, 3106, 3109, 3110, 3139, 3148, 3182, 3203, 3216, 3234
Zero-point energy: 6.661 eV
Entropy at 298.15 K (vibrations below 60 cm^-1 counted as 60): 461.2 J/(mol K)
Rotational constants (GHz): 1.560, 0.420, 0.363

29
C13H15F
C -2.5326 2.7429 0.3904
C -1.3479 2.2878 -0.0176
C -0.7203 1.0229 0.4640
C 0.6984 1.2036 1.0363
C 1.2873 -0.1732 0.8958
C 2.3951 -0.7139 1.5341
C 2.7384 -2.0173 1.2157
F 3.8026 -2.5697 1.8270
C 2.0333 -2.7817 0.3015
C 0.9265 -2.2199 -0.3314
C 0.5545 -0.9174 -0.0274
C -0.5754 -0.0969 -0.6125
C -1.8719 -0.8768 -0.7734
C -0.1411 0.4646 -1.9698
H -3.1181 2.2023 1.1230
H -2.9429 3.6666 0.0085
H -0.7868 2.8630 -0.7470
H -1.3459 0.6059 1.2590
H 0.6862 1.5680 2.0626
H 1.2675 1.9242 0.4414
H 2.9775 -0.1628 2.2587
H 2.3492 -3.7950 0.1036
H 0.3646 -2.8071 -1.0457
H -2.6760 -0.2098 -1.0884
H -2.1609 -1.3484 0.1659
H -1.7685 -1.6560 -1.5298
H 0.7550 1.0800 -1.8794
H -0.9334 1.0686 -2.4127
H 0.0859 -0.3546 -2.6523

## C=C[C@@H]1Cc2cc([Si](C)(C)C)ncc2C1(O)O, C13H19NO2Si

Harmonic vibrations (cm^-1): 24, 42, 64, 75, 91, 121, 151, 166, 170, 176, 179, 184, 192, 219, 232, 254, 260, 288, 321, 337, 353, 382, 415, 432, 469, 490, 512, 602, 607, 632, 649, 660, 679, 703, 709, 736, 759, 767, 782, 794, 856, 865, 867, 874, 901, 914, 944, 961, 967, 982, 1027, 1067, 1080, 1100, 1134, 1162, 1203, 1214, 1235, 1244, 1271, 1282, 1284, 1288, 1292, 1296, 1323, 1334, 1364, 1381, 1426, 1456, 1462, 1462, 1467, 1470, 1471, 1479, 1481, 1507, 1601, 1644, 1690, 3025, 3028, 3029, 3046, 3059, 3107, 3108, 3109, 3111, 3112, 3119, 3122, 3142, 3170, 3171, 3176, 3237, 3796, 3814
Zero-point energy: 8.027 eV
Entropy at 298.15 K (vibrations below 60 cm^-1 counted as 60): 586.7 J/(mol K)
Rotational constants (GHz): 1.072, 0.199, 0.185

36
C13H19NO2Si
C -2.2193 -2.8645 4.2996
C -2.4162 -2.1727 3.1769
C -1.3069 -1.6492 2.3300
C -1.3743 -0.1487 1.9838
C -0.5577 -0.0671 0.7203
C 0.0477 1.0117 0.0952
C 0.7626 0.7850 -1.0878
Si 1.6401 2.1351 -2.0676
C 1.5160 3.7464 -1.1279
C 3.4214 1.6320 -2.2796
C 0.8044 2.2820 -3.7280
N 0.8870 -0.4480 -1.6326
C 0.3034 -1.4817 -1.0198
C -0.4263 -1.3239 0.1474
C -1.2014 -2.3339 0.9491
O -0.5464 -3.5664 0.9637
O -2.5199 -2.4768 0.4571
H -3.0469 -3.2407 4.8830
H -1.2201 -3.0639 4.6652
H -3.4241 -1.9858 2.8264
H -0.3508 -1.8449 2.8202
H -2.4061 0.1494 1.7842
H -0.9906 0.4803 2.7852
H -0.0173 2.0108 0.5073
H 1.9823 3.6710 -0.1445
H 2.0222 4.5449 -1.6727
H 0.4779 4.0521 -0.9881
H 3.9302 1.5647 -1.3173
H 3.9629 2.3476 -2.9001
H 3.4737 0.6534 -2.7568
H 1.3170 3.0054 -4.3639
H -0.2328 2.6019 -3.6211
H 0.8095 1.3171 -4.2356
H 0.4396 -2.4576 -1.4697
H -1.0847 -4.1630 1.4940
H -2.4562 -2.7019 -0.4755

## C=C[C@@H]1Cc2ccccc2C[C@@]1(OC)C(F)(F)F, C14H15F3O

Harmonic vibrations (cm^-1): 50, 52, 72, 84, 107, 122, 164, 194, 200, 234, 248, 269, 297, 314, 328, 350, 364, 381, 440, 455, 465, 504, 551, 574, 594, 609, 636, 705, 717, 722, 747, 761, 784, 866, 876, 896, 931, 938, 969, 989, 992, 999, 1028, 1058, 1072, 1101, 1118, 1138, 1157, 1172, 1174, 1187, 1194, 1215, 1217, 1229, 1233, 1256, 1266, 1297, 1313, 1318, 1329, 1341, 1368, 1379, 1392, 1465, 1474, 1480, 1490, 1495, 1511, 1522, 1534, 1632, 1655, 1694, 3032, 3042, 3045, 3057, 3086, 3104, 3108, 3142, 3149, 3166, 3166, 3170, 3191, 3206, 3236
Zero-point energy: 7.188 eV
Entropy at 298.15 K (vibrations below 60 cm^-1 counted as 60): 532.0 J/(mol K)
Rotational constants (GHz): 0.741, 0.321, 0.270

33
C14H15F3O
C -2.7731 -2.3847 1.5360
C -2.1718 -1.7415 0.5380
C -0.9861 -0.8428 0.7238
C -1.4116 0.6064 0.4650
C -0.2744 1.5899 0.3835
C -0.5438 2.9600 0.4239
C 0.4729 3.8957 0.3065
C 1.7877 3.4677 0.1426
C 2.0642 2.1094 0.1038
C 1.0441 1.1635 0.2274
C 1.3888 -0.3021 0.2101
C 0.2047 -1.1758 -0.1966
O -0.2522 -0.9584 -1.5135
C 0.7182 -0.7741 -2.5341
C 0.6165 -2.6512 -0.0427
F 0.7444 -2.9833 1.2487
F 1.8060 -2.8958 -0.6217
F -0.2551 -3.4873 -0.5945
H -2.4004 -2.3222 2.5504
H -3.6478 -2.9945 1.3644
H -2.5553 -1.8211 -0.4726
H -0.6329 -0.9349 1.7531
H -2.1035 0.9037 1.2542
H -1.9707 0.6393 -0.4724
H -1.5678 3.2898 0.5475
H 0.2439 4.9514 0.3391
H 2.5882 4.1871 0.0452
H 3.0848 1.7700 -0.0241
H 1.7043 -0.6220 1.2064
H 2.2377 -0.4782 -0.4485
H 1.4054 -1.6165 -2.6054
H 0.1546 -0.6966 -3.4586
H 1.2800 0.1492 -2.3849